**Reaction enthalpies from bond strengths (computed, gas phase, 298.15 K, bond dissociation enthalpies in kcal/mol, ±0.5 kcal/mol)**

CC(C)(C)CSCBr + ammonia (N) -> NBr + CSCC(C)(C)C; broken Br-C in CC(C)(C)CSCBr 62.6, N-H in ammonia (N) 107.2; formed Br-N in NBr 52.1, C-H in CSCC(C)(C)C 93.2; ΔH 169.8 - 145.3 = 24.5 kcal/mol

CN=C[N+](=O)[O-] + chlorine (ClCl) -> hydrogen chloride (Cl) + O=[N+]([O-])C=NCCl; broken H-C in CN=C[N+](=O)[O-] 87.5, Cl-Cl in chlorine (ClCl) 57.8; formed H-Cl in hydrogen chloride (Cl) 103.0, C-Cl in O=[N+]([O-])C=NCCl 67.6; ΔH 145.3 - 170.6 = -25.3 kcal/mol